## Conformers (calculated, isolated molecules, atoms numbered as in the SMILES, hydrogens last, machine-learned potential, ±0.1 kcal/mol)

### COC/C=C\C(=O)C[C@H]1CO1

| conformer | shape | energy above the lowest (kcal/mol) |
| --- | --- | --- |
| 1 | C1-O2-C3-C4 180°; O2-C3-C4-C5 180°; C4-C5-C6-O7 0°; C5-C6-C8-C9 -180°; C6-C8-C9-C10 95° | 0.00 |
| 2 | C1-O2-C3-C4 -180°; O2-C3-C4-C5 -175°; C4-C5-C6-O7 -6°; C5-C6-C8-C9 68°; C6-C8-C9-C10 -148° | 0.07 |
| 3 | C1-O2-C3-C4 179°; O2-C3-C4-C5 174°; C4-C5-C6-O7 7°; C5-C6-C8-C9 -93°; C6-C8-C9-C10 -33° | 0.65 |
| 4 | C1-O2-C3-C4 -180°; O2-C3-C4-C5 176°; C4-C5-C6-O7 6°; C5-C6-C8-C9 -87°; C6-C8-C9-C10 -28° | 0.69 |
| 5 | C1-O2-C3-C4 -75°; O2-C3-C4-C5 167°; C4-C5-C6-O7 10°; C5-C6-C8-C9 -179°; C6-C8-C9-C10 98° | 1.21 |

### COC/C=C\C(=O)CC=O

| conformer | shape | energy above the lowest (kcal/mol) |
| --- | --- | --- |
| 1 | C1-O2-C3-C4 179°; O2-C3-C4-C5 -179°; C4-C5-C6-O7 -1°; C5-C6-C8-C9 -178°; C6-C8-C9-O10 130° | 0.00 |
| 2 | C1-O2-C3-C4 180°; O2-C3-C4-C5 -176°; C4-C5-C6-O7 -3°; C5-C6-C8-C9 164°; C6-C8-C9-O10 -137° | 0.14 |
| 3 | C1-O2-C3-C4 180°; O2-C3-C4-C5 177°; C4-C5-C6-O7 4°; C5-C6-C8-C9 -68°; C6-C8-C9-O10 3° | 0.49 |
| 4 | C1-O2-C3-C4 179°; O2-C3-C4-C5 -179°; C4-C5-C6-O7 -2°; C5-C6-C8-C9 -68°; C6-C8-C9-O10 3° | 0.53 |

### COC/C=C/C(=O)CS(C)(=O)=O

| conformer | shape | energy above the lowest (kcal/mol) |
| --- | --- | --- |
| 1 | C1-O2-C3-C4 180°; O2-C3-C4-C5 3°; C4-C5-C6-O7 -168°; C5-C6-C8-S9 -92°; C6-C8-S9-C10 -59° | 0.00 |
| 2 | C1-O2-C3-C4 -179°; O2-C3-C4-C5 2°; C4-C5-C6-O7 -5°; C5-C6-C8-S9 92°; C6-C8-S9-C10 66° | 0.53 |
| 3 | C1-O2-C3-C4 82°; O2-C3-C4-C5 9°; C4-C5-C6-O7 171°; C5-C6-C8-S9 92°; C6-C8-S9-C10 64° | 0.59 |
| 4 | C1-O2-C3-C4 72°; O2-C3-C4-C5 -128°; C4-C5-C6-O7 171°; C5-C6-C8-S9 94°; C6-C8-S9-C10 65° | 1.24 |
| 5 | C1-O2-C3-C4 -71°; O2-C3-C4-C5 123°; C4-C5-C6-O7 1°; C5-C6-C8-S9 -84°; C6-C8-S9-C10 -66° | 1.54 |

### COC/C=C\C(=O)CS(C)(=O)=O

| conformer | shape | energy above the lowest (kcal/mol) |
| --- | --- | --- |
| 1 | C1-O2-C3-C4 -180°; O2-C3-C4-C5 174°; C4-C5-C6-O7 8°; C5-C6-C8-S9 -88°; C6-C8-S9-C10 -66° | 0.00 |
| 2 | C1-O2-C3-C4 -180°; O2-C3-C4-C5 176°; C4-C5-C6-O7 5°; C5-C6-C8-S9 -86°; C6-C8-S9-C10 -65° | 0.01 |
| 3 | C1-O2-C3-C4 -75°; O2-C3-C4-C5 165°; C4-C5-C6-O7 14°; C5-C6-C8-S9 -87°; C6-C8-S9-C10 -65° | 1.04 |

### COC/C=C/C(=O)CSC

| conformer | shape | energy above the lowest (kcal/mol) |
| --- | --- | --- |
| 1 | C1-O2-C3-C4 -180°; O2-C3-C4-C5 -1°; C4-C5-C6-O7 4°; C5-C6-C8-S9 -75°; C6-C8-S9-C10 -66° | 0.00 |
| 2 | C1-O2-C3-C4 -82°; O2-C3-C4-C5 -10°; C4-C5-C6-O7 3°; C5-C6-C8-S9 -74°; C6-C8-S9-C10 -65° | 0.90 |
| 3 | C1-O2-C3-C4 -180°; O2-C3-C4-C5 2°; C4-C5-C6-O7 -175°; C5-C6-C8-S9 -81°; C6-C8-S9-C10 -64° | 0.90 |
| 4 | C1-O2-C3-C4 -176°; O2-C3-C4-C5 -130°; C4-C5-C6-O7 0°; C5-C6-C8-S9 71°; C6-C8-S9-C10 63° | 1.35 |
| 5 | C1-O2-C3-C4 -177°; O2-C3-C4-C5 -133°; C4-C5-C6-O7 178°; C5-C6-C8-S9 82°; C6-C8-S9-C10 67° | 1.36 |

### COC/C=C\C(=O)CSC

| conformer | shape | energy above the lowest (kcal/mol) |
| --- | --- | --- |
| 1 | C1-O2-C3-C4 -179°; O2-C3-C4-C5 178°; C4-C5-C6-O7 4°; C5-C6-C8-S9 -73°; C6-C8-S9-C10 -64° | 0.00 |
| 2 | C1-O2-C3-C4 -75°; O2-C3-C4-C5 168°; C4-C5-C6-O7 11°; C5-C6-C8-S9 -74°; C6-C8-S9-C10 -64° | 1.07 |
| 3 | C1-O2-C3-C4 77°; O2-C3-C4-C5 -173°; C4-C5-C6-O7 -7°; C5-C6-C8-S9 75°; C6-C8-S9-C10 66° | 1.08 |
| 4 | C1-O2-C3-C4 -75°; O2-C3-C4-C5 163°; C4-C5-C6-O7 15°; C5-C6-C8-S9 -74°; C6-C8-S9-C10 -65° | 1.09 |
| 5 | C1-O2-C3-C4 77°; O2-C3-C4-C5 -172°; C4-C5-C6-O7 -4°; C5-C6-C8-S9 -70°; C6-C8-S9-C10 -62° | 1.20 |